A distorted molecule: calculated positions (nm) and forces (kJ/mol/nm, ±9); atoms in the order of the SMILES, hydrogens last

**OC[C@H](C[SiH3])Oc1ccccc1**

Energy above the relaxed shape: 24.6 kJ/mol

{"atoms": ["O", "C", "C", "C", "Si", "O", "C", "C", "C", "C", "C", "C", "H", "H", "H", "H", "H", "H", "H", "H", "H", "H", "H", "H", "H", "H"],
 "positions": [[-0.1103, -0.1639, -0.276], [-0.0128, -0.2071, -0.1771], [0.0256, -0.0966, -0.0806], [0.129, -0.1402, 0.0242], [0.3021, -0.1487, -0.0451], [-0.0972, -0.061, -0.0161], [-0.1107, 0.063, 0.0425], [-0.0053, 0.1565, 0.0448], [-0.0258, 0.2814, 0.1083], [-0.1454, 0.3034, 0.174], [-0.2466, 0.2108, 0.1726], [-0.2292, 0.0892, 0.1079], [-0.179, -0.123, -0.2201], [0.0714, -0.242, -0.2298], [-0.0512, -0.2916, -0.1177], [0.0589, -0.0113, -0.1414], [0.0972, -0.2377, 0.0626], [0.1309, -0.0693, 0.1043], [0.4003, -0.1895, 0.062], [0.3421, -0.0187, -0.096], [0.3165, -0.2479, -0.1562], [0.09, 0.14, -0.0037], [0.0508, 0.3512, 0.1145], [-0.1642, 0.3996, 0.2233], [-0.3421, 0.2293, 0.2213], [-0.3048, 0.0112, 0.105]],
 "forces": [[438.0, 27.0, 1583.0], [-1505.0, 89.0, 227.0], [-89.0, 432.0, -17.0], [-248.0, -536.0, -1114.0], [690.0, -881.0, 293.0], [-522.0, 234.0, 11.0], [1715.0, -163.0, -251.0], [-444.0, 844.0, 156.0], [-1079.0, -2347.0, -120.0], [-80.0, 1630.0, 331.0], [-819.0, -841.0, -29.0], [-398.0, -312.0, -89.0], [251.0, -194.0, -552.0], [1029.0, -279.0, -705.0], [-89.0, 199.0, -191.0], [54.0, -80.0, 204.0], [107.0, 153.0, 137.0], [-96.0, 361.0, 560.0], [-406.0, 170.0, -336.0], [50.0, 445.0, -156.0], [-150.0, 218.0, 225.0], [-125.0, -166.0, 15.0], [1201.0, 1082.0, -98.0], [227.0, -445.0, -162.0], [295.0, 90.0, -34.0], [-6.0, 265.0, 110.0]]}